Conformers, calculated (isolated molecules, atoms numbered as in the SMILES, hydrogens last, ±0.1 kcal/mol)

COCN(C=O)CC(C)=O

conformer: shape | relative energy (kcal/mol)
1: C1-O2-C3-N4 -69°; O2-C3-N4-C5 117°; C3-N4-C5-O6 174°; C3-N4-C7-C8 -82°; N4-C7-C8-C9 -170° | 0.00
2: C1-O2-C3-N4 -68°; O2-C3-N4-C5 108°; C3-N4-C5-O6 -179°; C3-N4-C7-C8 -86°; N4-C7-C8-C9 -32° | 1.27
3: C1-O2-C3-N4 77°; O2-C3-N4-C5 -104°; C3-N4-C5-O6 -7°; C3-N4-C7-C8 -81°; N4-C7-C8-C9 141° | 1.29
4: C1-O2-C3-N4 -171°; O2-C3-N4-C5 -100°; C3-N4-C5-O6 174°; C3-N4-C7-C8 -78°; N4-C7-C8-C9 -42° | 1.32
5: C1-O2-C3-N4 -174°; O2-C3-N4-C5 -109°; C3-N4-C5-O6 -178°; C3-N4-C7-C8 79°; N4-C7-C8-C9 173° | 1.51

COCN(C=O)CC1CCC1

1: C1-O2-C3-N4 68°; O2-C3-N4-C5 -108°; C3-N4-C5-O6 179°; C3-N4-C7-C8 -85°; N4-C7-C8-C9 -69° | 0.00
2: C1-O2-C3-N4 67°; O2-C3-N4-C5 -109°; C3-N4-C5-O6 178°; C3-N4-C7-C8 82°; N4-C7-C8-C9 169° | 0.15
3: C1-O2-C3-N4 -70°; O2-C3-N4-C5 106°; C3-N4-C5-O6 3°; C3-N4-C7-C8 -76°; N4-C7-C8-C9 -170° | 0.71
4: C1-O2-C3-N4 -174°; O2-C3-N4-C5 -97°; C3-N4-C5-O6 176°; C3-N4-C7-C8 88°; N4-C7-C8-C9 173° | 1.73
5: C1-O2-C3-N4 -175°; O2-C3-N4-C5 -101°; C3-N4-C5-O6 178°; C3-N4-C7-C8 95°; N4-C7-C8-C9 -72° | 1.86

COCN(C=O)CCC(C)=O

1: C1-O2-C3-N4 168°; O2-C3-N4-C5 85°; C3-N4-C5-O6 -170°; C3-N4-C7-C8 69°; N4-C7-C8-C9 -78° | 0.00
2: C1-O2-C3-N4 172°; O2-C3-N4-C5 95°; C3-N4-C5-O6 -173°; C3-N4-C7-C8 -117°; N4-C7-C8-C9 67° | 1.03
3: C1-O2-C3-N4 72°; O2-C3-N4-C5 -102°; C3-N4-C5-O6 1°; C3-N4-C7-C8 -62°; N4-C7-C8-C9 81° | 1.04